Proton affinities (computed, isolated molecules, 298.15 K, ±0.6 kcal/mol):

COc1ccc(C2C=CCC=C2)cc1:

ion formed: atom, proton affinity (kcal/mol)
C[OH+]c1ccc(C2C=CCC=C2)cc1: O, 190.7

CP(C)C1C=CC(CO)C=C1:

C[PH+](C)C1C=CC(CO)C=C1: P, 236.2